Conformers (calculated, gas phase, atoms numbered as in the SMILES, hydrogens last, machine-learned potential, ±0.1 kcal/mol)

**CC(C)(C)[C@@H]1C[C@H]2[C@@H](C(F)(F)F)CC[C@@]2(C)C1**

conformer  shape                                 ΔE (kcal/mol)
1          C1-C2-C5-C6 65°; C7-C8-C9-F10 73°     0.00
2          C1-C2-C5-C6 -60°; C7-C8-C9-F10 -168°  0.38
3          C1-C2-C5-C6 -64°; C7-C8-C9-F10 -54°   0.78
4          C1-C2-C5-C6 61°; C7-C8-C9-F10 -64°    1.15

**Nc1ccc(/C=C/C(=O)CS)cc1**

conformer  shape                                                                                            ΔE (kcal/mol)
1          H14-N1-C2-C3 157°; C4-C5-C6-C7 174°; C6-C7-C8-O9 -5°; C7-C8-C10-S11 69°; C8-C10-S11-H22 59°      0.00
2          H14-N1-C2-C3 -159°; C4-C5-C6-C7 1°; C6-C7-C8-O9 0°; C7-C8-C10-S11 -180°; C8-C10-S11-H22 -1°      0.21
3          H14-N1-C2-C3 -158°; C4-C5-C6-C7 1°; C6-C7-C8-O9 180°; C7-C8-C10-S11 -179°; C8-C10-S11-H22 -2°    0.47
4          H14-N1-C2-C3 26°; C4-C5-C6-C7 -3°; C6-C7-C8-O9 176°; C7-C8-C10-S11 83°; C8-C10-S11-H22 56°       0.50
5          H14-N1-C2-C3 -158°; C4-C5-C6-C7 178°; C6-C7-C8-O9 -174°; C7-C8-C10-S11 80°; C8-C10-S11-H22 -60°  1.14

**Nc1ccc(/C=C\C(=O)CS)cc1**

conformer  shape                                                                                              ΔE (kcal/mol)
1          H14-N1-C2-C3 158°; C4-C5-C6-C7 -150°; C6-C7-C8-O9 -137°; C7-C8-C10-S11 -151°; C8-C10-S11-H22 -38°  0.00
2          H14-N1-C2-C3 -156°; C4-C5-C6-C7 -30°; C6-C7-C8-O9 138°; C7-C8-C10-S11 150°; C8-C10-S11-H22 40°     0.04
3          H14-N1-C2-C3 158°; C4-C5-C6-C7 1°; C6-C7-C8-O9 -3°; C7-C8-C10-S11 72°; C8-C10-S11-H22 59°          0.46
4          H14-N1-C2-C3 25°; C4-C5-C6-C7 146°; C6-C7-C8-O9 135°; C7-C8-C10-S11 -85°; C8-C10-S11-H22 -60°      0.69
5          H14-N1-C2-C3 157°; C4-C5-C6-C7 -64°; C6-C7-C8-O9 159°; C7-C8-C10-S11 -64°; C8-C10-S11-H22 -64°     1.84

**C=C[C@@H](OC/C=C\Br)C1CCC1**

conformer  shape                                                                                        ΔE (kcal/mol)
1          C1-C2-C3-O4 124°; C2-C3-O4-C5 -77°; C3-O4-C5-C6 -78°; O4-C5-C6-C7 121°; C2-C3-C9-C10 67°     0.00
2          C1-C2-C3-O4 126°; C2-C3-O4-C5 -67°; C3-O4-C5-C6 -175°; O4-C5-C6-C7 -147°; C2-C3-C9-C10 173°  0.86
3          C1-C2-C3-O4 122°; C2-C3-O4-C5 -70°; C3-O4-C5-C6 -177°; O4-C5-C6-C7 -155°; C2-C3-C9-C10 -68°  1.03
4          C1-C2-C3-O4 -14°; C2-C3-O4-C5 -80°; C3-O4-C5-C6 179°; O4-C5-C6-C7 -177°; C2-C3-C9-C10 -177°  1.23
5          C1-C2-C3-O4 -12°; C2-C3-O4-C5 -79°; C3-O4-C5-C6 177°; O4-C5-C6-C7 -140°; C2-C3-C9-C10 169°   1.40

**O=C(N[C@@H]1CCN[C@@H](CO)CC1)[C@@H]1CCC[C@@H]1Cl**

conformer  shape                                                                                                                         ΔE (kcal/mol)
1          O1-C2-N3-C4 10°; C2-N3-C4-C5 -160°; N7-C8-C9-O10 -57°; C8-C9-O10-H29 -70°; O1-C2-C13-C14 29°                                  0.00
2          O1-C2-N3-C4 -8°; C2-N3-C4-C5 -71°; N7-C8-C9-O10 -58°; C8-C9-O10-H29 -72°; O1-C2-C13-C14 -176°                                 1.29
3          O1-C2-N3-C4 8°; C2-N3-C4-C5 -159°; N7-C8-C9-O10 62°; C8-C9-O10-H29 75°; O1-C2-C13-C14 31°                                     2.13
4          O1-C2-N3-C4 10°; C2-N3-C4-C5 -156°; N7-C8-C9-O10 -53°; C8-C9-O10-H29 92°; O1-C2-C13-C14 7°                                    2.87
5          O1-C2-N3-C4 10°; C2-N3-C4-C5 -79°; N7-C8-C9-O10 -53°; C8-C9-O10-H29 38°; O1-C2-C13-C14 -13°; hydrogen bond O10-H···N7 2.15 Å  3.46

**O=C(N[C@@H]1CCN[C@@H](CO)CC1)[C@@H]1CCC[C@H]1Cl**

conformer  shape                                                                                                                         ΔE (kcal/mol)
1          O1-C2-N3-C4 1°; C2-N3-C4-C5 -154°; N7-C8-C9-O10 -59°; C8-C9-O10-H29 176°; O1-C2-C13-C14 78°                                   0.00
2          O1-C2-N3-C4 5°; C2-N3-C4-C5 -163°; N7-C8-C9-O10 58°; C8-C9-O10-H29 -37°; O1-C2-C13-C14 9°; hydrogen bond O10-H···N7 2.28 Å    0.60
3          O1-C2-N3-C4 -6°; C2-N3-C4-C5 -83°; N7-C8-C9-O10 -61°; C8-C9-O10-H29 171°; O1-C2-C13-C14 83°; hydrogen bond N7-H···O10 2.26 Å  0.74
4          O1-C2-N3-C4 0°; C2-N3-C4-C5 69°; N7-C8-C9-O10 -61°; C8-C9-O10-H29 171°; O1-C2-C13-C14 72°; hydrogen bond N7-H···O10 2.26 Å    0.83
5          O1-C2-N3-C4 9°; C2-N3-C4-C5 -156°; N7-C8-C9-O10 -176°; C8-C9-O10-H29 -180°; O1-C2-C13-C14 18°                                 1.56